A distorted molecule, computed forces (kcal/mol/Å, ±0.2) and positions (Å). Atoms in the order of the SMILES, hydrogens last

**CC(C)(C)c1cccnc1C(N)=O**

Energy above the relaxed shape: 205.6 kcal/mol

{"atoms": ["C", "C", "C", "C", "C", "C", "C", "C", "N", "C", "C", "N", "O", "H", "H", "H", "H", "H", "H", "H", "H", "H", "H", "H", "H", "H", "H"],
 "forces": [[148.1, -74.3, -48.1], [-45.1, 103.2, 11.1], [450.0, -35.1, 462.4], [-18.7, 19.1, -63.9], [26.9, -109.0, -145.2], [221.6, 157.5, -34.3], [-220.5, -99.1, 143.0], [35.4, 8.5, -49.6], [-0.4, -50.7, -15.7], [-66.0, 122.6, 130.0], [-45.9, 76.2, 121.8], [-16.8, -225.8, -248.2], [33.2, -16.9, -29.4], [-65.3, 7.6, -41.2], [-24.1, 23.5, 45.5], [-21.8, 2.2, 25.8], [-27.5, 38.9, -11.9], [17.6, 22.4, 7.8], [-429.7, -24.5, -426.4], [29.2, 38.4, -31.9], [-32.3, -0.7, 67.9], [38.2, -82.1, 10.1], [-27.4, 2.5, 1.7], [2.2, -41.5, -32.6], [-4.3, -14.1, -10.6], [41.3, 46.3, 28.0], [2.1, 105.0, 133.8]],
 "positions": [[0.409, 1.978, -0.54], [1.04, 0.33, -0.579], [1.454, 0.012, -2.038], [2.205, 0.321, 0.392], [-0.108, -0.476, -0.1], [-0.458, -1.682, -1.001], [-1.293, -2.535, -0.765], [-2.278, -2.22, 0.436], [-2.178, -1.08, 1.053], [-1.042, -0.407, 0.765], [-0.97, 0.739, 1.767], [-2.204, 1.402, 2.393], [0.013, 1.144, 2.353], [-0.112, 2.15, -1.392], [0.169, 2.198, 0.424], [1.392, 2.441, -0.884], [2.05, -1.003, -1.959], [2.214, 0.662, -2.405], [0.919, -0.006, -2.614], [2.966, 0.97, 0.116], [2.115, 0.596, 1.363], [2.628, -0.568, 0.188], [0.363, -1.88, -1.719], [-1.567, -3.411, -1.226], [-3.103, -2.819, 0.77], [-3.049, 0.793, 2.069], [-2.334, 1.964, 3.074]]}